Vibrations, calculated (gas phase, harmonic)

O=C1NC(=O)[C@H](c2ccco2)[C@@H]1[C@H]1CO1, C10H9NO4:

Vibrational wavenumbers, cm⁻¹: 38, 44, 63, 92, 137, 152, 184, 229, 296, 333, 389, 409, 450, 551, 606, 608, 637, 645, 684, 729, 749, 755, 764, 823, 844, 880, 886, 900, 906, 941, 950, 980, 1033, 1057, 1096, 1105, 1110, 1165, 1172, 1182, 1195, 1220, 1232, 1264, 1268, 1308, 1323, 1356, 1371, 1384, 1427, 1435, 1534, 1549, 1648, 1802, 1846, 3038, 3097, 3128, 3143, 3232, 3264, 3279, 3294, 3625
Zero-point energy: 114.1 kcal/mol
Entropy at 298.15 K (vibrations below 60 cm^-1 counted as 60): 465.1 J/(mol K)
Rotational constants (GHz): 1.028, 0.522, 0.418

O=C1NC(=O)[C@H](c2ccco2)[C@@H]1[C@@H]1CO1, C10H9NO4:

Vibrational wavenumbers, cm⁻¹: 32, 43, 59, 82, 119, 143, 156, 259, 285, 307, 347, 415, 442, 573, 591, 607, 639, 643, 661, 705, 748, 769, 794, 826, 857, 877, 883, 894, 904, 942, 946, 970, 1029, 1053, 1096, 1101, 1151, 1166, 1178, 1182, 1207, 1220, 1229, 1256, 1287, 1295, 1298, 1326, 1359, 1376, 1421, 1462, 1538, 1550, 1650, 1806, 1848, 3055, 3121, 3123, 3157, 3219, 3262, 3273, 3295, 3625
Zero-point energy: 114.0 kcal/mol
Entropy at 298.15 K (vibrations below 60 cm^-1 counted as 60): 470.5 J/(mol K)
Rotational constants (GHz): 0.762, 0.622, 0.426

C[C@H]1C[C@H](N)CCCN1, C7H16N2:

Vibrational wavenumbers, cm⁻¹: 97, 118, 238, 242, 260, 290, 322, 336, 365, 377, 463, 492, 536, 554, 768, 806, 836, 862, 871, 903, 956, 966, 994, 1019, 1056, 1092, 1094, 1103, 1143, 1167, 1220, 1227, 1249, 1261, 1289, 1317, 1326, 1350, 1372, 1387, 1397, 1408, 1410, 1427, 1437, 1483, 1487, 1492, 1499, 1501, 1509, 1512, 1656, 2936, 2949, 2986, 3012, 3024, 3028, 3030, 3063, 3066, 3071, 3077, 3105, 3118, 3485, 3530, 3571
Zero-point energy: 146.7 kcal/mol
Entropy at 298.15 K (vibrations below 60 cm^-1 counted as 60): 387.3 J/(mol K)
Rotational constants (GHz): 2.011, 1.468, 0.923